## Computed tautomeric equilibria (isolated molecules, 298.15 K, ±0.6 kcal/mol)

{"tautomer_a": "COC(O)=C1CCCC(C(C)(C)C)N1", "tautomer_b": "COC(=O)C1CCCC(C(C)(C)C)N1", "delta_h_a_to_b_kcal_per_mol": -25.6, "delta_g_a_to_b_kcal_per_mol": -24.9, "b_at_equilibrium": ">99"}
{"tautomer_a": "COC(=O)C1CCCC(C(=N)O)N1", "tautomer_b": "COC(=O)C1CCCC(C(N)=O)N1", "delta_h_a_to_b_kcal_per_mol": -12.6, "delta_g_a_to_b_kcal_per_mol": -12.8, "b_at_equilibrium": ">99"}
{"tautomer_a": "COC(=O)C1CCCC(=C(N)O)N1", "tautomer_b": "COC(=O)C1CCCC(C(N)=O)N1", "delta_h_a_to_b_kcal_per_mol": -21.4, "delta_g_a_to_b_kcal_per_mol": -21.2, "b_at_equilibrium": ">99"}
{"tautomer_a": "COC(O)=C1CCCC(=C(N)O)N1", "tautomer_b": "COC(=O)C1CCCC(C(N)=O)N1", "delta_h_a_to_b_kcal_per_mol": -50.5, "delta_g_a_to_b_kcal_per_mol": -49.4, "b_at_equilibrium": ">99"}
{"tautomer_a": "COC(O)=C1CCCC(C(=N)O)N1", "tautomer_b": "COC(=O)C1CCCC(C(N)=O)N1", "delta_h_a_to_b_kcal_per_mol": -38.9, "delta_g_a_to_b_kcal_per_mol": -38.6, "b_at_equilibrium": ">99"}
{"tautomer_a": "COC(O)=C1CCCC(CN)N1", "tautomer_b": "COC(=O)C1CCCC(CN)N1", "delta_h_a_to_b_kcal_per_mol": -25.0, "delta_g_a_to_b_kcal_per_mol": -24.7, "b_at_equilibrium": ">99"}
{"tautomer_a": "COC(O)=C1CCCC(CO)N1", "tautomer_b": "COC(=O)C1CCCC(CO)N1", "delta_h_a_to_b_kcal_per_mol": -24.6, "delta_g_a_to_b_kcal_per_mol": -24.2, "b_at_equilibrium": ">99"}
{"tautomer_a": "COC(O)=C1CCCC(Cl)N1", "tautomer_b": "COC(=O)C1CCCC(Cl)N1", "delta_h_a_to_b_kcal_per_mol": -25.0, "delta_g_a_to_b_kcal_per_mol": -24.6, "b_at_equilibrium": ">99"}
{"tautomer_a": "COC(O)=C1CCCC(N(C)C)N1", "tautomer_b": "COC(=O)C1CCCC(N(C)C)N1", "delta_h_a_to_b_kcal_per_mol": -23.3, "delta_g_a_to_b_kcal_per_mol": -22.8, "b_at_equilibrium": ">99"}